Calculated positions (Å), molecules relaxed and distorted. Atoms in the order of the SMILES, hydrogens last

C=C(/C=C/CO)c1ccco1

149.7 kcal/mol higher:
C1: at (1.284, -1.253, 1.902)
C2: at (0.591, -0.488, 0.885)
C3: at (0.141, 0.800, 1.072)
C4: at (-0.834, 1.341, 0.459)
C5: at (-1.289, 2.826, 0.843)
O6: at (-1.079, 3.610, -0.325)
C7: at (0.476, -1.283, -0.288)
C8: at (0.327, -0.844, -1.440)
C9: at (0.167, -2.023, -2.395)
C10: at (0.646, -3.101, -1.576)
O11: at (0.649, -2.559, -0.313)
H12: at (1.586, -2.014, 2.004)
H13: at (1.226, -0.630, 2.879)
H14: at (0.692, 1.360, 2.010)
H15: at (-1.206, 0.825, -0.402)
H16: at (-0.885, 2.994, 1.682)
H17: at (-2.450, 2.723, 0.861)
H18: at (-0.123, 3.785, -0.469)
H19: at (0.089, 0.171, -2.124)
H20: at (0.112, -1.977, -3.574)
H21: at (0.476, -4.147, -1.781)

Relaxed:
C1: at (1.278, -1.179, 1.963)
C2: at (0.613, -0.577, 0.960)
C3: at (0.072, 0.772, 1.162)
C4: at (-0.879, 1.380, 0.443)
C5: at (-1.373, 2.753, 0.759)
O6: at (-1.166, 3.653, -0.324)
C7: at (0.438, -1.255, -0.320)
C8: at (0.247, -0.826, -1.600)
C9: at (0.264, -1.990, -2.429)
C10: at (0.461, -3.038, -1.595)
O11: at (0.569, -2.615, -0.309)
H12: at (1.682, -2.174, 1.853)
H13: at (1.408, -0.674, 2.910)
H14: at (0.473, 1.294, 2.025)
H15: at (-1.332, 0.890, -0.410)
H16: at (-0.899, 3.123, 1.672)
H17: at (-2.450, 2.746, 0.919)
H18: at (-0.226, 3.657, -0.519)
H19: at (0.141, 0.195, -1.919)
H20: at (0.146, -2.036, -3.497)
H21: at (0.532, -4.099, -1.745)

N#C[C@@H]1CC(=O)N([N+](=O)[O-])C1

Relaxed:
N1: at (2.025, 2.272, -1.995)
C2: at (1.477, 1.354, -1.555)
C3: at (0.772, 0.208, -0.992)
C4: at (-0.733, 0.205, -1.282)
C5: at (-1.345, -0.556, -0.121)
O6: at (-2.467, -0.952, -0.021)
N7: at (-0.307, -0.669, 0.838)
N8: at (-0.560, -0.984, 2.181)
O9: at (0.217, -0.489, 2.979)
O10: at (-1.489, -1.718, 2.407)
C11: at (0.843, 0.175, 0.542)
H12: at (1.222, -0.702, -1.384)
H13: at (-1.003, -0.256, -2.227)
H14: at (-1.141, 1.215, -1.261)
H15: at (0.730, 1.169, 0.975)
H16: at (1.757, -0.273, 0.916)

28.6 kcal/mol higher:
N1: at (1.955, 2.353, -2.021)
C2: at (1.454, 1.340, -1.542)
C3: at (0.840, 0.195, -0.946)
C4: at (-0.710, 0.215, -1.286)
C5: at (-1.383, -0.545, -0.173)
O6: at (-2.501, -0.976, -0.054)
N7: at (-0.204, -0.681, 0.839)
N8: at (-0.583, -0.969, 2.182)
O9: at (0.264, -0.436, 2.956)
O10: at (-1.446, -1.709, 2.393)
C11: at (0.808, 0.208, 0.523)
H12: at (1.205, -0.673, -1.362)
H13: at (-1.028, -0.287, -2.240)
H14: at (-1.137, 1.171, -1.248)
H15: at (0.684, 1.144, 0.977)
H16: at (1.731, -0.276, 0.871)

N#C[C@@](N)(S)CC1CCC1

Relaxed:
N1: at (-0.754, -1.150, -3.221)
C2: at (-0.970, -1.238, -2.088)
C3: at (-1.249, -1.291, -0.633)
N4: at (-2.245, -0.321, -0.214)
S5: at (-1.914, -2.971, -0.352)
C6: at (0.058, -1.073, 0.136)
C7: at (0.723, 0.268, -0.110)
C8: at (0.188, 1.556, 0.569)
C9: at (1.652, 1.994, 0.784)
C10: at (2.066, 0.518, 0.611)
H11: at (-3.110, -0.472, -0.717)
H12: at (-1.924, 0.619, -0.406)
H13: at (-2.152, -2.744, 0.945)
H14: at (-0.178, -1.182, 1.198)
H15: at (0.746, -1.874, -0.137)
H16: at (0.848, 0.437, -1.182)
H17: at (-0.457, 2.218, -0.008)
H18: at (-0.301, 1.318, 1.515)
H19: at (1.901, 2.488, 1.720)
H20: at (2.007, 2.602, -0.046)
H21: at (2.982, 0.296, 0.067)
H22: at (2.086, 0.001, 1.572)

151.7 kcal/mol higher:
N1: at (-0.844, -1.204, -3.248)
C2: at (-0.959, -1.157, -2.151)
C3: at (-1.187, -1.399, -0.537)
N4: at (-2.226, -0.358, -0.217)
S5: at (-1.974, -3.018, -0.252)
C6: at (0.091, -1.005, 0.172)
C7: at (0.776, 0.249, -0.064)
C8: at (0.192, 1.434, 0.875)
C9: at (1.438, 2.012, 0.819)
C10: at (2.166, 0.603, 0.724)
H11: at (-3.110, -0.226, -0.734)
H12: at (-1.999, 0.770, -0.325)
H13: at (-2.188, -2.647, 0.885)
H14: at (-0.177, -1.134, 1.177)
H15: at (0.785, -1.823, -0.023)
H16: at (1.102, 0.475, -1.183)
H17: at (-0.386, 2.234, 0.118)
H18: at (-0.450, 1.251, 1.481)
H19: at (1.762, 2.432, 1.586)
H20: at (1.984, 2.729, 0.036)
H21: at (3.038, 0.290, 0.031)
H22: at (2.108, 0.013, 1.512)

OB(O)[C@@H]1CCN1

Relaxed:
O1: at (-0.807, 0.842, 1.710)
B2: at (0.158, -0.053, 1.337)
O3: at (1.291, -0.301, 2.059)
C4: at (-0.036, -0.837, -0.013)
C5: at (0.806, -0.265, -1.187)
C6: at (-0.492, 0.429, -1.632)
N7: at (-1.265, -0.522, -0.799)
H8: at (-0.644, 1.306, 2.533)
H9: at (1.383, 0.195, 2.872)
H10: at (0.101, -1.908, 0.153)
H11: at (1.659, 0.364, -0.943)
H12: at (1.115, -1.044, -1.879)
H13: at (-0.740, 0.407, -2.692)
H14: at (-0.543, 1.460, -1.271)
H15: at (-1.984, -0.074, -0.247)

4.8 kcal/mol higher:
O1: at (-0.800, 0.852, 1.756)
B2: at (0.177, -0.032, 1.321)
O3: at (1.264, -0.304, 2.048)
C4: at (-0.051, -0.849, -0.044)
C5: at (0.815, -0.243, -1.205)
C6: at (-0.484, 0.436, -1.635)
N7: at (-1.242, -0.533, -0.786)
H8: at (-0.649, 1.310, 2.541)
H9: at (1.387, 0.188, 2.859)
H10: at (0.116, -1.885, 0.127)
H11: at (1.642, 0.405, -0.906)
H12: at (1.103, -1.035, -1.861)
H13: at (-0.715, 0.403, -2.712)
H14: at (-0.530, 1.435, -1.264)
H15: at (-1.989, -0.079, -0.276)

F/C=C\c1cccc(Br)c1

Relaxed:
F1: at (-1.126, -3.021, -0.355)
C2: at (0.196, -2.864, -0.524)
C3: at (0.815, -1.691, -0.412)
C4: at (0.260, -0.372, -0.103)
C5: at (-1.099, -0.131, 0.135)
C6: at (-1.541, 1.152, 0.421)
C7: at (-0.654, 2.223, 0.479)
C8: at (0.690, 1.977, 0.243)
Br9: at (1.922, 3.409, 0.317)
C10: at (1.154, 0.703, -0.044)
H11: at (0.691, -3.793, -0.757)
H12: at (1.883, -1.739, -0.578)
H13: at (-1.806, -0.943, 0.097)
H14: at (-2.592, 1.326, 0.602)
H15: at (-0.997, 3.222, 0.701)
H16: at (2.207, 0.543, -0.223)

117.0 kcal/mol higher:
F1: at (-1.011, -3.061, -0.301)
C2: at (0.236, -2.709, -0.436)
C3: at (0.728, -1.713, -0.345)
C4: at (0.219, -0.371, -0.106)
C5: at (-0.997, -0.023, 0.032)
C6: at (-1.506, 1.128, 0.467)
C7: at (-0.580, 2.293, 0.498)
C8: at (0.654, 1.943, 0.264)
Br9: at (1.813, 3.499, 0.341)
C10: at (1.077, 0.776, 0.023)
H11: at (0.687, -3.864, -0.685)
H12: at (1.821, -1.653, -0.579)
H13: at (-1.769, -0.938, 0.026)
H14: at (-2.595, 1.419, 0.586)
H15: at (-0.959, 3.227, 0.750)
H16: at (2.126, 0.393, -0.298)

C#CC[C@@](C)(N)O

19.2 kcal/mol higher:
C1: at (-1.052, 0.237, -2.770)
C2: at (-0.305, 0.347, -1.855)
C3: at (0.594, 0.684, -0.734)
C4: at (0.069, -0.174, 0.471)
C5: at (1.106, -0.101, 1.662)
N6: at (-1.157, 0.346, 0.970)
O7: at (0.114, -1.606, 0.196)
H8: at (-1.707, 0.009, -3.618)
H9: at (1.614, 0.291, -0.877)
H10: at (0.691, 1.744, -0.504)
H11: at (2.024, -0.445, 1.318)
H12: at (0.635, -0.607, 2.543)
H13: at (1.196, 1.028, 1.990)
H14: at (-1.882, 0.329, 0.174)
H15: at (-1.563, -0.187, 1.639)
H16: at (-0.458, -1.667, -0.585)

Relaxed:
C1: at (-1.059, 0.197, -2.757)
C2: at (-0.288, 0.412, -1.855)
C3: at (0.601, 0.601, -0.711)
C4: at (0.107, -0.186, 0.512)
C5: at (1.085, -0.055, 1.660)
N6: at (-1.174, 0.347, 0.908)
O7: at (0.075, -1.578, 0.199)
H8: at (-1.721, 0.032, -3.572)
H9: at (1.599, 0.247, -0.968)
H10: at (0.661, 1.658, -0.457)
H11: at (2.051, -0.465, 1.377)
H12: at (0.713, -0.612, 2.517)
H13: at (1.195, 0.990, 1.940)
H14: at (-1.828, 0.312, 0.136)
H15: at (-1.556, -0.213, 1.660)
H16: at (-0.462, -1.685, -0.592)